Computed conformers (gas phase, atoms numbered as in the SMILES, hydrogens last, ±0.4 kJ/mol):

CC[C@@H]1C[C@@H]1/C=C\c1cccs1

conformer: shape | energy above the lowest (kJ/mol)
1: C1-C2-C3-C4 155°; C4-C5-C6-C7 -177°; C6-C7-C8-C9 -175° | 0.00
2: C1-C2-C3-C4 157°; C4-C5-C6-C7 92°; C6-C7-C8-C9 176° | 4.56
3: C1-C2-C3-C4 -88°; C4-C5-C6-C7 178°; C6-C7-C8-C9 25° | 5.65
4: C1-C2-C3-C4 -87°; C4-C5-C6-C7 119°; C6-C7-C8-C9 -30° | 7.85

CC[C@@H]1C[C@H]1/C=C/c1cccs1

1: C1-C2-C3-C4 152°; C4-C5-C6-C7 -16°; C6-C7-C8-C9 176° | 0.00
2: C1-C2-C3-C4 -84°; C4-C5-C6-C7 -18°; C6-C7-C8-C9 177° | 0.47
3: C1-C2-C3-C4 154°; C4-C5-C6-C7 94°; C6-C7-C8-C9 -177° | 0.68
4: C1-C2-C3-C4 154°; C4-C5-C6-C7 33°; C6-C7-C8-C9 -179° | 2.03
5: C1-C2-C3-C4 -82°; C4-C5-C6-C7 33°; C6-C7-C8-C9 1° | 7.20

CC[C@@H]1C[C@H]1/C=C\c1cccs1

1: C1-C2-C3-C4 153°; C4-C5-C6-C7 -161°; C6-C7-C8-C9 174° | 0.00
2: C1-C2-C3-C4 -84°; C4-C5-C6-C7 -163°; C6-C7-C8-C9 -30° | 3.63
3: C1-C2-C3-C4 -80°; C4-C5-C6-C7 131°; C6-C7-C8-C9 22° | 8.92
4: C1-C2-C3-C4 153°; C4-C5-C6-C7 -61°; C6-C7-C8-C9 -17° | 9.80
5: C1-C2-C3-C4 -83°; C4-C5-C6-C7 -62°; C6-C7-C8-C9 -16° | 10.03

CC/C=C/[C@@H]1C[C@@H]1Br

1: C1-C2-C3-C4 -116°; C3-C4-C5-C6 -28° | 0.00
2: C1-C2-C3-C4 120°; C3-C4-C5-C6 -29° | 0.72
3: C1-C2-C3-C4 0°; C3-C4-C5-C6 -29° | 0.92

19
CC/C=C/[C@@H]1C[C@@H]1Br conformer 1, 0.00 kJ/mol
C -1.88 -2.12 0.45
C -0.82 -1.50 1.36
C -0.33 -0.19 0.83
C 0.92 0.04 0.43
C 1.41 1.32 -0.14
C 0.49 2.25 -0.88
C 1.55 1.51 -1.62
Br 1.05 0.12 -2.83
H -1.48 -2.30 -0.54
H -2.25 -3.06 0.86
H -2.74 -1.45 0.34
H -1.24 -1.35 2.36
H 0.02 -2.19 1.47
H -1.07 0.60 0.73
H 1.66 -0.75 0.53
H 2.21 1.79 0.43
H -0.52 1.92 -1.03
H 0.61 3.32 -0.75
H 2.41 2.04 -1.99

19
CC/C=C/[C@@H]1C[C@@H]1Br conformer 2, 0.72 kJ/mol
C 0.87 2.55 -1.57
C 1.02 1.03 -1.52
C 0.38 0.45 -0.30
C -0.60 -0.45 -0.32
C -1.25 -1.03 0.88
C -0.50 -1.17 2.18
C -0.88 -2.39 1.40
Br 0.49 -3.41 0.53
H 1.31 3.01 -0.68
H -0.18 2.84 -1.61
H 1.36 2.97 -2.44
H 0.58 0.58 -2.41
H 2.08 0.78 -1.53
H 0.75 0.80 0.66
H -0.98 -0.80 -1.28
H -2.31 -0.82 0.97
H 0.55 -0.90 2.17
H -1.01 -0.99 3.11
H -1.66 -3.04 1.77

19
CC/C=C/[C@@H]1C[C@@H]1Br conformer 3, 0.92 kJ/mol
C 0.53 2.55 -1.08
C 1.10 1.20 -1.50
C 0.78 0.06 -0.58
C 0.04 0.14 0.53
C -0.27 -1.01 1.41
C -0.36 -2.42 0.87
C -1.60 -1.72 1.35
Br -2.91 -1.17 0.08
H 0.90 2.85 -0.10
H 0.81 3.32 -1.80
H -0.56 2.51 -1.04
H 0.75 0.95 -2.50
H 2.19 1.28 -1.58
H 1.18 -0.91 -0.87
H -0.37 1.09 0.84
H 0.11 -0.92 2.42
H -0.26 -2.54 -0.19
H 0.01 -3.24 1.47
H -2.06 -2.02 2.27

CC/C=C/[C@@H]1C[C@H]1Br

1: C1-C2-C3-C4 -119°; C3-C4-C5-C6 -19° | 0.00
2: C1-C2-C3-C4 120°; C3-C4-C5-C6 -20° | 0.15
3: C1-C2-C3-C4 118°; C3-C4-C5-C6 97° | 2.17
4: C1-C2-C3-C4 -119°; C3-C4-C5-C6 97° | 2.30

19
CC/C=C/[C@@H]1C[C@H]1Br conformer 1, 0.00 kJ/mol
C 1.58 1.95 -1.53
C 1.40 0.44 -1.66
C 0.23 -0.06 -0.86
C 0.32 -0.94 0.14
C -0.81 -1.41 0.97
C -2.11 -0.65 1.05
C -1.17 -0.64 2.21
Br -1.63 -1.59 3.80
H 2.41 2.30 -2.13
H 0.68 2.47 -1.86
H 1.76 2.23 -0.49
H 1.25 0.19 -2.71
H 2.30 -0.08 -1.33
H -0.74 0.34 -1.13
H 1.29 -1.34 0.39
H -0.90 -2.48 1.07
H -3.01 -1.24 1.15
H -2.22 0.27 0.50
H -0.62 0.26 2.43

19
CC/C=C/[C@@H]1C[C@H]1Br conformer 2, 0.15 kJ/mol
C 2.28 1.77 -1.23
C 1.20 0.76 -1.60
C 0.54 0.17 -0.40
C -0.76 0.27 -0.12
C -1.44 -0.31 1.06
C -0.83 -1.44 1.85
C -2.00 -1.70 0.95
Br -3.70 -2.09 1.73
H 2.77 2.16 -2.12
H 1.85 2.61 -0.68
H 3.04 1.31 -0.60
H 0.44 1.23 -2.23
H 1.65 -0.04 -2.19
H 1.19 -0.35 0.30
H -1.41 0.81 -0.82
H -2.05 0.37 1.63
H 0.12 -1.84 1.54
H -1.01 -1.45 2.91
H -1.85 -2.24 0.04

19
CC/C=C/[C@@H]1C[C@H]1Br conformer 3, 2.17 kJ/mol
C -1.96 -0.46 2.14
C -0.61 -1.09 1.83
C -0.14 -0.75 0.45
C 0.98 -0.07 0.17
C 1.45 0.30 -1.18
C 1.16 1.68 -1.74
C 0.48 0.47 -2.31
Br 0.97 -0.13 -4.05
H -2.30 -0.74 3.14
H -2.72 -0.79 1.43
H -1.91 0.62 2.09
H 0.14 -0.76 2.55
H -0.68 -2.18 1.93
H -0.77 -1.08 -0.37
H 1.61 0.24 1.00
H 2.41 -0.09 -1.46
H 1.92 2.15 -2.33
H 0.54 2.34 -1.14
H -0.57 0.33 -2.13

19
CC/C=C/[C@@H]1C[C@H]1Br conformer 4, 2.30 kJ/mol
C 0.50 -1.78 -2.53
C -0.56 -1.45 -1.48
C -0.15 -0.32 -0.60
C 0.00 -0.41 0.73
C 0.41 0.70 1.62
C -0.63 1.50 2.37
C 0.14 2.12 1.26
Br 1.45 3.45 1.65
H 0.18 -2.59 -3.17
H 0.71 -0.91 -3.15
H 1.44 -2.07 -2.05
H -1.49 -1.19 -1.99
H -0.77 -2.33 -0.87
H 0.07 0.63 -1.09
H -0.19 -1.36 1.21
H 1.33 0.54 2.18
H -0.39 1.82 3.38
H -1.67 1.28 2.18
H -0.37 2.34 0.33

CC/C=C\[C@@H]1C[C@@H]1Br

1: C1-C2-C3-C4 121°; C3-C4-C5-C6 -64° | 0.00
2: C1-C2-C3-C4 116°; C3-C4-C5-C6 156° | 0.74
3: C1-C2-C3-C4 -118°; C3-C4-C5-C6 -71° | 1.08
4: C1-C2-C3-C4 1°; C3-C4-C5-C6 -145° | 9.35
5: C1-C2-C3-C4 5°; C3-C4-C5-C6 159° | 11.05

19
CC/C=C\[C@@H]1C[C@@H]1Br conformer 1, 0.00 kJ/mol
C 1.66 0.20 2.02
C 1.33 -0.70 0.84
C -0.09 -1.17 0.86
C -1.00 -0.97 -0.10
C -0.74 -0.26 -1.38
C -0.36 1.21 -1.38
C -1.70 0.78 -1.89
Br -3.26 1.22 -0.88
H 1.45 -0.31 2.97
H 2.70 0.49 2.02
H 1.05 1.11 2.00
H 1.99 -1.58 0.87
H 1.54 -0.18 -0.10
H -0.40 -1.72 1.74
H -2.00 -1.36 0.04
H -0.30 -0.86 -2.16
H -0.34 1.70 -0.42
H 0.36 1.56 -2.10
H -1.90 0.83 -2.94

19
CC/C=C\[C@@H]1C[C@@H]1Br conformer 2, 0.74 kJ/mol
C -2.42 -1.53 -0.15
C -0.92 -1.41 0.12
C -0.18 -0.84 -1.05
C 0.49 0.32 -1.05
C 0.58 1.23 0.12
C 1.75 2.18 0.23
C 1.63 1.04 1.18
Br 2.86 -0.42 1.08
H -2.61 -2.12 -1.04
H -2.93 -1.99 0.68
H -2.86 -0.54 -0.32
H -0.52 -2.41 0.33
H -0.74 -0.81 1.01
H -0.20 -1.42 -1.97
H 0.99 0.63 -1.96
H -0.36 1.58 0.51
H 2.50 2.10 -0.53
H 1.58 3.18 0.62
H 1.36 1.23 2.21

19
CC/C=C\[C@@H]1C[C@@H]1Br conformer 3, 1.08 kJ/mol
C 2.15 -1.32 1.34
C 0.67 -1.09 1.06
C 0.36 -1.23 -0.40
C -0.12 -0.26 -1.19
C -0.43 1.12 -0.74
C -1.62 1.38 0.17
C -1.64 1.84 -1.25
Br -2.82 0.99 -2.49
H 2.37 -1.25 2.41
H 2.76 -0.58 0.83
H 2.47 -2.30 1.00
H 0.09 -1.83 1.62
H 0.37 -0.11 1.42
H 0.57 -2.19 -0.84
H -0.29 -0.48 -2.24
H 0.43 1.76 -0.59
H -1.53 2.13 0.94
H -2.22 0.52 0.42
H -1.57 2.89 -1.46

19
CC/C=C\[C@@H]1C[C@@H]1Br conformer 4, 9.35 kJ/mol
C 0.30 1.09 2.02
C -0.79 1.76 1.19
C -1.11 1.21 -0.17
C -0.64 0.18 -0.88
C 0.40 -0.81 -0.53
C 1.30 -1.33 -1.64
C 0.30 -2.23 -1.01
Br -1.20 -2.85 -2.01
H 0.41 1.62 2.96
H 1.26 1.12 1.51
H 0.06 0.05 2.24
H -1.72 1.76 1.76
H -0.53 2.81 1.06
H -1.89 1.79 -0.67
H -1.08 0.03 -1.86
H 0.86 -0.72 0.44
H 2.34 -1.50 -1.43
H 1.07 -0.98 -2.64
H 0.65 -3.01 -0.34